Calculated positions (Å), relaxed molecules. Atoms in no particular order

atom x y z
C1 -1.856 -4.010 -0.384
H2 -1.578 2.217 -0.885
H3 1.512 -0.871 -1.098
C4 -0.017 -2.341 -0.800
O5 -1.153 4.546 -0.543
C6 -2.063 -1.555 0.159
C7 -1.311 -2.612 -0.346
H8 3.440 0.447 0.910
H9 2.332 1.995 -0.697
H10 -1.686 -4.468 -1.357
H11 1.819 -0.100 1.534
C12 -1.549 -0.264 0.203
C13 0.506 -1.059 -0.747
N14 -0.204 3.771 -0.612
H15 -1.369 -4.637 0.364
H16 -2.145 0.536 0.621
C17 -0.546 2.366 -0.615
C18 2.403 0.691 1.089
H19 -2.926 -4.018 -0.183
H20 0.587 -3.147 -1.196
H21 -3.062 -1.743 0.529
C22 0.293 1.378 -0.266
C23 1.722 1.587 0.094
H24 2.846 2.833 1.542
H25 1.237 2.240 2.157
C26 2.059 2.100 1.472
C27 -0.260 0.004 -0.259
O28 0.969 4.112 -0.682

SMILES: Cc1ccc(/C(=C/[N+](=O)[O-])C2CC2)cc1

atom x y z
H1 0.440 1.362 -1.192
O2 -0.580 -0.427 1.466
H3 -0.694 1.572 0.975
C4 0.953 -0.717 -1.048
H5 -2.413 -0.524 1.835
O6 -1.947 -0.603 0.996
Cl7 2.652 -0.401 -0.571
H8 0.970 -0.916 -2.114
H9 -0.929 0.256 -1.127
C10 0.061 0.458 -0.715
H11 0.911 0.849 1.231
H12 0.644 -1.610 -0.514
C13 -0.068 0.702 0.775

SMILES: OOCCCCl

atom x y z
C1 -0.490 0.076 -0.690
O2 0.048 2.130 -1.863
H3 -0.554 -2.363 2.278
C4 0.706 0.890 -4.074
C5 -1.046 0.927 0.406
H6 -0.047 1.605 -4.393
C7 -0.808 -1.633 3.050
H8 1.372 0.713 2.462
C9 -0.042 0.932 -1.864
C10 1.108 -0.808 1.006
O11 0.239 -0.706 3.261
O12 0.246 0.164 -2.928
H13 -0.955 -2.148 3.995
C14 0.640 -0.808 -0.241
H15 -1.736 -1.132 2.765
C16 0.571 0.062 2.103
C17 -0.577 0.911 1.653
H18 -1.026 1.542 2.410
H19 1.069 -1.462 -0.989
H20 1.916 -1.474 1.281
H21 -1.861 1.588 0.142
H22 1.625 1.421 -3.839
H23 0.878 0.144 -4.841
H24 -1.281 -0.569 -1.092

SMILES: COC(=O)[C@@H]1C=C[C@@H](OC)C=C1